Reaction enthalpies from bond strengths, computed (gas phase, 298.15 K, bond dissociation enthalpies in kcal/mol, ±0.5 kcal/mol)

CN(C)CNC(=O)OCS + N -> NCS + CN(C)CNC(=O)O: ΔH 0.1 kcal/mol
  broken: C-O in CN(C)CNC(=O)OCS 83.5, N-H in N 107.2
  formed: C-N in NCS 81.1, O-H in CN(C)CNC(=O)O 109.5

CNC(=O)CC=O + N -> CNC(N)=O + CC=O: ΔH -3.3 kcal/mol
  broken: C-C in CNC(=O)CC=O 81.3, N-H in N 107.2
  formed: C-N in CNC(N)=O 96.5, C-H in CC=O 95.3

CC#CC1CC1c1ccc(C#N)cc1 + ClCl -> Cl + CC#CC1(Cl)CC1c1ccc(C#N)cc1: ΔH -26.8 kcal/mol
  broken: H-C in CC#CC1CC1c1ccc(C#N)cc1 98.2, Cl-Cl in ClCl 57.8
  formed: H-Cl in Cl 103.0, C-Cl in CC#CC1(Cl)CC1c1ccc(C#N)cc1 79.8

N#CCC(C(=O)O)C(=O)O + OO -> N#CO + O=C(O)C(CO)C(=O)O: ΔH -44.9 kcal/mol
  broken: C-C in N#CCC(C(=O)O)C(=O)O 119.6, O-O in OO 50.1
  formed: C-O in N#CO 117.6, C-O in O=C(O)C(CO)C(=O)O 97.0

O=C(O)CCC(=S)OCc1ccc(Cl)cc1 + F -> Fc1ccc(Cl)cc1 + COC(=S)CCC(=O)O: ΔH 13.5 kcal/mol
  broken: C-C in O=C(O)CCC(=S)OCc1ccc(Cl)cc1 103.1, F-H in F 136.3
  formed: C-F in Fc1ccc(Cl)cc1 126.4, C-H in COC(=S)CCC(=O)O 99.5